# Computed tautomeric equilibria (isolated molecules, 298.15 K, from a machine-learned potential, ±0.018 eV)

tautomer A,tautomer B,ΔH (A to B) (eV),ΔG (A to B) (eV),B at equilibrium (%)
C=C(O)c1ccc2ccc(C(=O)O)nc2c1,CC(=O)c1ccc2ccc(C(=O)O)nc2c1,-0.503,-0.520,>99
Nc1ccc(C2CC=C2O)cc1,Nc1ccc(C2CCC2=O)cc1,-0.616,-0.618,>99
Nc1ccc(C2=C(O)CC2)cc1,Nc1ccc(C2CCC2=O)cc1,-0.404,-0.397,>99
CC(C)c1cc(=O)[nH][nH]1,CC(C)c1cc(O)n[nH]1,-0.241,-0.255,>99
CC(C)C1=NNC(=O)C1,CC(C)c1cc(O)n[nH]1,0.019,0.037,19
CC(C)c1cc(O)[nH]n1,CC(C)c1cc(O)n[nH]1,-0.145,-0.135,>99
CC(C)C1=NN=C(O)C1,CC(C)c1cc(O)n[nH]1,-0.591,-0.591,>99
N=C(O)c1ncc(Cl)[nH]1,NC(=O)c1nc(Cl)c[nH]1,-0.719,-0.728,>99
NC(O)=C1N=CC(Cl)=N1,NC(=O)c1nc(Cl)c[nH]1,-0.743,-0.755,>99
N=C(O)C1N=CC(Cl)=N1,NC(=O)c1nc(Cl)c[nH]1,-1.547,-1.550,>99
N=C(O)c1nc(Cl)c[nH]1,NC(=O)c1nc(Cl)c[nH]1,-0.551,-0.572,>99
OC1=CC(C(F)(F)F)CN1C(F)(F)F,O=C1CC(C(F)(F)F)CN1C(F)(F)F,-0.921,-0.929,>99
OC=CCCCCCO,O=CCCCCCCO,-0.413,-0.332,>99
CSCN=C(O)OCCO,CSCNC(=O)OCCO,-0.798,-0.814,>99